## Deprotonation enthalpies, computed (isolated molecules, 298.15 K, machine-learned potential, ±0.6 kcal/mol)

### CC(=O)NCNC(=O)OCc1ccccc1

{"ion_formed": "CC(=O)NC[N-]C(=O)OCc1ccccc1", "atom": "N", "deprotonation_enthalpy_kcal_per_mol": 349.4}
{"ion_formed": "CC(=O)[N-]CNC(=O)OCc1ccccc1", "atom": "N", "deprotonation_enthalpy_kcal_per_mol": 350.5}
{"ion_formed": "[CH2-]C(=O)NCNC(=O)OCc1ccccc1", "atom": "C", "deprotonation_enthalpy_kcal_per_mol": 367.4}

### CC(=O)OCC(O)=CCC#N

{"ion_formed": "CC(=O)OCC([O-])=CCC#N", "atom": "O", "deprotonation_enthalpy_kcal_per_mol": 339.4}
{"ion_formed": "CC(=O)OCC(O)=C[CH-]C#N", "atom": "C", "deprotonation_enthalpy_kcal_per_mol": 351.9}
{"ion_formed": "[CH2-]C(=O)OCC(O)=CCC#N", "atom": "C", "deprotonation_enthalpy_kcal_per_mol": 353.2}

### CC(C)c1cccc(C(=O)OCS(C)(=O)=O)c1

{"ion_formed": "[CH2-]S(=O)(=O)COC(=O)c1cccc(C(C)C)c1", "atom": "C", "deprotonation_enthalpy_kcal_per_mol": 359.4}
{"ion_formed": "CC(C)c1cccc(C(=O)O[CH-]S(C)(=O)=O)c1", "atom": "C", "deprotonation_enthalpy_kcal_per_mol": 360.5}

### O=C(O)Cc1cc(Cc2ccccc2)on1

{"ion_formed": "O=C([O-])Cc1cc(Cc2ccccc2)on1", "atom": "O", "deprotonation_enthalpy_kcal_per_mol": 336.8}
{"ion_formed": "O=C(O)[CH-]c1cc(Cc2ccccc2)on1", "atom": "C", "deprotonation_enthalpy_kcal_per_mol": 345.9}

### CSCOC(=O)C(C)N

{"ion_formed": "CSCOC(=O)[C-](C)N", "atom": "C", "deprotonation_enthalpy_kcal_per_mol": 365.2}
{"ion_formed": "CSCOC(=O)C(C)[NH-]", "atom": "N", "deprotonation_enthalpy_kcal_per_mol": 380.3}

### CCc1ccnc(S(C)(=O)=O)c1

{"ion_formed": "[CH2-]S(=O)(=O)c1cc(CC)ccn1", "atom": "C", "deprotonation_enthalpy_kcal_per_mol": 364.7}

### CC(=O)OCOC(=O)CC(F)(F)F

{"ion_formed": "CC(=O)OCOC(=O)[CH-]C(F)(F)F", "atom": "C", "deprotonation_enthalpy_kcal_per_mol": 343.9}
{"ion_formed": "[CH2-]C(=O)OCOC(=O)CC(F)(F)F", "atom": "C", "deprotonation_enthalpy_kcal_per_mol": 358.0}

### CCc1ccc2c(C=O)c[nH]c2c1

{"ion_formed": "CCc1ccc2c(C=O)c[n-]c2c1", "atom": "N", "deprotonation_enthalpy_kcal_per_mol": 334.9}

### CC(=O)Oc1cccnc1O

{"ion_formed": "CC(=O)Oc1cccnc1[O-]", "atom": "O", "deprotonation_enthalpy_kcal_per_mol": 338.1}
{"ion_formed": "[CH2-]C(=O)Oc1cccnc1O", "atom": "C", "deprotonation_enthalpy_kcal_per_mol": 350.1}